**Isomers (calculated, isolated molecules, 298.15 K)**

C8H10O3 (±0.2 kcal/mol):

isomer: relative enthalpy (kcal/mol)
- CC#C/C=C\OCCC(=O)O: 0.4
- CC#C/C=C/OCCC(=O)O: 0.0

C10H13FN2O (±0.6 kcal/mol):

- CN(C)C[C@@H](N=O)c1ccc(F)cc1: 79.2
- CN(C)/C(Cc1ccc(F)cc1)=N/O: 55.5
- CO/C(CCF)=N/Cc1ccncc1: 33.7
- CO/C(CF)=N/Cc1ccc(N)cc1: 31.8
- CO/C(Cc1ccc(N)cc1)=N/CF: 24.1
- N=C(Cc1ccc(N)cc1)OCCF: 17.5
- CN(Cc1ccncc1)C(=O)CCF: 15.8
- CN(C)c1cccc(NC(=O)CF)c1: 14.9
- CC(C)(C)c1nccc(F)c1C(N)=O: 2.8
- Nc1ccc(CNC(=O)CCF)cc1: 2.0
- Nc1ccc(CC(=O)NCCF)cc1: 0.2
- N[C@@H](F)C(=O)NCCc1ccccc1: 0.0

C10H15N3 (±0.2 kcal/mol):

- c1n[nH]c2c1[C@@H]1CCCC[C@@H]1NC2: 0.8
- c1n[nH]c2c1[C@@H]1CCCC[C@H]1NC2: 0.0

C6H5FS (±0.18 kcal/mol):

- F/C=C/c1ccsc1: 0.9
- F/C=C\c1ccsc1: 0.0